Electron affinities of radicals (calculated, isolated molecules, 298.15 K, ±2 kJ/mol)

{"radical": "CCCOC(=O)N[CH]C#N", "anion": "CCCOC(=O)N[CH-]C#N", "electron_affinity_kj_per_mol": 151.7}
{"radical": "CSc1ccc(C[O])nc1", "anion": "CSc1ccc(C[O-])nc1", "electron_affinity_kj_per_mol": 224.6}
{"radical": "[O]C(O)NC(=O)c1ccccc1", "anion": "O=C(NC([O-])O)c1ccccc1", "electron_affinity_kj_per_mol": 320.6}
{"radical": "CCCOC(=O)[N]CC#N", "anion": "CCCOC(=O)[N-]CC#N", "electron_affinity_kj_per_mol": 325.0}
{"radical": "[NH]C(=O)c1sc2cccc(Br)c2c1OC(F)(F)F", "anion": "[NH-]C(=O)c1sc2cccc(Br)c2c1OC(F)(F)F", "electron_affinity_kj_per_mol": 348.9}
{"radical": "O=C([N]C(O)O)c1ccccc1", "anion": "O=C([N-]C(O)O)c1ccccc1", "electron_affinity_kj_per_mol": 349.8}